Tautomeric equilibria, computed (gas phase, 298.15 K, ±1.7 kJ/mol)

| tautomer A | tautomer B | ΔH (A to B) (kJ/mol) | ΔG (A to B) (kJ/mol) | B at equilibrium (%) |
| --- | --- | --- | --- | --- |
| COCC(CCF)N=O | COCC(CCF)=NO | -73 | -71 | >99 |